**Electron affinities of radicals, computed (gas phase, 298.15 K, ±0.02 eV)**

radical: anion; electron affinity (eV)
[NH]Cc1cc(S)no1: [NH-]Cc1cc(S)no1; 1.399
NCc1cc([S])no1: NCc1cc([S-])no1; 2.800
CCC[N]C(=O)CO: CCC[N-]C(=O)CO; 3.053
CCCNC(=O)[CH]O: CCCNC(=O)[CH-]O; 1.017
CCCNC(=O)C[O]: CCCNC(=O)C[O-]; 2.566
[CH2]C(=O)NC1=NCCO1: [CH2-]C(=O)NC1=NCCO1; 1.904
CC(=O)[N]C1=NCCO1: CC(=O)[N-]C1=NCCO1; 2.988
CC(C[O])C(C)(C)C: CC(C[O-])C(C)(C)C; 1.985
CS[CH]C=O: CS[CH-]C=O; 1.840
FC=CC[S]: FC=CC[S-]; 2.262